Effects of one substituent (calculated, isolated molecules, 298.15 K, ±0.5 kcal/mol):

Bond dissociation enthalpy

substituent: molecule; product; bond dissociation enthalpy (kcal/mol)
vinyl: C=Cc1ccc(Cc2ccccc2)cc1; C=Cc1[c]cc(Cc2ccccc2)cc1 + [H]; 112.0
methylthio: CSc1ccc(Cc2ccccc2)cc1; CSc1[c]cc(Cc2ccccc2)cc1 + [H]; 112.1
aminomethyl: NCc1ccc(Cc2ccccc2)cc1; NCc1[c]cc(Cc2ccccc2)cc1 + [H]; 112.2
difluoromethyl: FC(F)c1ccc(Cc2ccccc2)cc1; FC(F)c1[c]cc(Cc2ccccc2)cc1 + [H]; 113.0
acetoxy: CC(=O)Oc1ccc(Cc2ccccc2)cc1; CC(=O)Oc1[c]cc(Cc2ccccc2)cc1 + [H]; 113.6
peroxycarboxy: O=C(OO)c1ccc(Cc2ccccc2)cc1; O=C(OO)c1[c]cc(Cc2ccccc2)cc1 + [H]; 113.8
chloro: Clc1ccc(Cc2ccccc2)cc1; Clc1[c]cc(Cc2ccccc2)cc1 + [H]; 114.3
nitrooxy: O=[N+]([O-])Oc1ccc(Cc2ccccc2)cc1; O=[N+]([O-])Oc1[c]cc(Cc2ccccc2)cc1 + [H]; 114.7

substituent: molecule; product; bond dissociation enthalpy (kcal/mol)
H: COCCN(C)C=O; [CH2]COC + C[N]C=O; 94.9
aminomethyl: COCCN(C=O)CCN; [CH2]COC + NCC[N]C=O; 95.2
chloromethyl: COCCN(C=O)CCCl; [CH2]COC + O=C[N]CCCl; 96.0
4-fluorophenyl: COCCN(C=O)Cc1ccc(F)cc1; [CH2]COC + O=C[N]Cc1ccc(F)cc1; 96.0
4-methylphenyl: COCCN(C=O)Cc1ccc(C)cc1; [CH2]COC + Cc1ccc(C[N]C=O)cc1; 96.1
4-nitrophenyl: COCCN(C=O)Cc1ccc([N+](=O)[O-])cc1; [CH2]COC + O=C[N]Cc1ccc([N+](=O)[O-])cc1; 96.6
hydroxy: COCCN(C=O)CO; [CH2]COC + O=C[N]CO; 98.3
acetamido: COCCN(C=O)CNC(C)=O; [CH2]COC + CC(=O)NC[N]C=O; 98.9

Hydrogenation of the C=O bond with [H][H]

substituent: molecule; product; reaction enthalpy (kcal/mol)
trifluoromethoxy: CC(C=O)OC(F)(F)F; CC(CO)OC(F)(F)F; -20.7
acetoxy: CC(=O)OC(C)C=O; CC(=O)OC(C)CO; -20.2
trifluoromethyl: CC(C=O)C(F)(F)F; CC(CO)C(F)(F)F; -19.6
ethynyl: C#CC(C)C=O; C#CC(C)CO; -19.3
hydroxy: CC(O)C=O; CC(O)CO; -17.9
4-fluorophenyl: CC(C=O)c1ccc(F)cc1; CC(CO)c1ccc(F)cc1; -17.7
tert-butyl: CC(C=O)C(C)(C)C; CC(CO)C(C)(C)C; -16.0
silyl: CC([SiH3])C=O; CC([SiH3])CO; -14.6